Geometry, calculated (isolated molecules, Å, at the energy minimum):

18
C5H9NO3
C -0.50 -0.99 -0.03
H 0.20 -3.16 2.19
H 0.62 2.28 0.19
H -1.21 0.82 0.84
H 0.29 -1.31 -0.70
O -0.23 -0.94 2.37
H 2.60 1.04 -0.78
H 1.38 1.35 -1.82
C -1.33 1.00 -1.24
O -0.95 1.87 -1.99
H 1.23 0.87 1.05
H -1.43 -1.45 -0.37
O 0.05 -2.87 1.28
H -2.30 0.49 -1.43
C -0.22 -1.55 1.34
N 1.64 0.82 -1.00
C -0.59 0.53 -0.02
C 0.77 1.20 0.12

Structure: NC[C@@H](C=O)CC(=O)O

16
C4H9NOS
C -0.75 0.66 -1.56
H -0.64 0.29 -2.60
C -0.74 0.19 0.91
H -0.69 -0.63 1.62
N 0.28 1.18 1.27
H -1.75 0.59 0.93
S 1.40 -2.25 0.41
C 0.95 -0.88 -0.69
O -1.06 1.81 -1.36
H -1.17 -1.20 -0.67
H 1.06 -1.28 -1.70
H 0.12 2.03 0.75
H 1.58 -1.49 1.50
H 0.21 1.41 2.25
H 1.66 -0.08 -0.55
C -0.48 -0.36 -0.49

Structure: NC[C@@H](C=O)CS

17
C4H8N2O3
H 0.68 -2.32 1.40
C 1.06 -0.72 0.19
H 1.49 -0.22 1.05
H -1.46 0.06 0.76
O 0.59 2.41 1.11
H -1.62 1.44 -0.36
C -0.93 0.85 0.24
H 0.84 1.14 -0.90
C 0.22 0.29 -0.59
H -1.01 0.37 -2.44
N -0.45 1.80 1.30
H 1.89 -1.03 -0.45
C -0.34 -0.29 -1.86
O -1.16 1.91 2.28
N 0.22 -1.82 0.65
H 0.07 -2.47 -0.11
O -0.08 -1.40 -2.27

Structure: NC[C@@H](C=O)C[N+](=O)[O-]

22
C9H10FNO
H 1.64 -0.74 0.87
H 1.69 1.60 0.89
C 0.39 2.86 -0.24
C 0.69 -0.89 0.36
H -1.37 -0.40 -1.34
H 0.23 -3.48 1.21
H -0.48 -0.81 2.14
C 0.21 0.45 -0.16
C 0.97 -1.79 -0.82
C -0.70 2.89 -1.10
H 1.77 -1.44 -1.50
C -1.35 1.73 -1.50
H -2.19 1.80 -2.17
O 0.36 -2.80 -1.07
C -0.30 -1.52 1.33
C 0.84 1.63 0.22
N 0.27 -2.74 1.90
C -0.88 0.51 -1.03
H -0.27 -3.04 2.70
H -1.25 -1.68 0.82
H 0.86 3.79 0.04
F -1.14 4.07 -1.55

Structure: NC[C@@H](C=O)c1ccc(F)cc1

12
C3H6ClNO
H -1.63 0.29 0.06
H 0.18 1.58 -1.04
H 1.25 2.00 0.94
C -0.51 -1.52 0.31
N 0.68 1.16 0.94
H 1.26 0.20 -0.89
Cl -1.27 -0.65 -2.07
C 0.42 0.72 -0.42
O 0.54 -1.78 0.83
C -0.78 -0.21 -0.40
H -1.34 -2.24 0.30
H 1.19 0.45 1.44

Structure: NC[C@@H](Cl)C=O